Distorted molecules, computed positions (Å) and forces (eV/Å, ±0.009). Atoms in the order of the SMILES, hydrogens last

## C=C[C@@H](CCO)C[C@@H](C=C)CC(C)=O

Energy above the relaxed shape: 2.045 eV

34
positions, forces
C -2.237 -0.073 -2.024 -3.952 -2.353 1.270
C -0.959 -0.019 -1.970 4.181 1.813 -0.872
C 0.036 -0.863 -1.183 -1.596 3.434 -0.566
C 0.973 -1.503 -2.081 -0.242 -3.677 0.236
C 0.268 -2.515 -3.032 6.943 0.121 1.938
O 1.449 -3.116 -3.735 -3.191 -2.172 -1.662
C 0.731 -0.029 -0.140 2.013 1.881 -0.253
C -0.118 0.702 0.903 -2.009 -0.610 -2.211
C -0.917 -0.254 1.753 0.254 1.275 1.554
C -0.536 -1.497 2.016 -0.712 0.107 -0.012
C 0.682 1.683 1.690 -0.543 -0.537 -0.008
C -0.212 2.566 2.474 3.919 2.171 4.014
C 0.603 3.367 3.642 0.353 -0.689 -1.172
O -1.367 2.759 2.448 -2.953 -0.362 -1.250
H -2.790 -0.889 -1.430 0.713 1.377 -0.884
H -2.843 0.562 -2.642 -0.051 0.186 -0.093
H -0.483 0.774 -2.602 -0.186 -0.588 0.532
H -0.605 -1.523 -0.746 -1.295 -2.419 1.598
H 1.574 -0.849 -2.634 0.839 1.050 -0.837
H 1.607 -2.116 -1.412 0.226 0.182 -0.638
H -0.257 -3.224 -2.522 -1.400 -1.947 1.428
H -0.256 -2.043 -3.699 -3.216 2.550 -3.660
H 0.987 -3.794 -4.395 1.823 2.097 1.993
H 1.526 -0.635 0.368 -0.593 0.415 -0.365
H 1.316 0.814 -0.710 -0.816 -1.454 0.877
H -0.940 1.288 0.358 1.229 -0.516 0.428
H -1.696 0.248 2.387 0.543 -0.779 -0.853
H -1.075 -2.096 2.702 -0.457 -0.404 0.591
H 0.253 -1.991 1.515 0.765 -0.266 -0.517
H 1.408 1.193 2.337 -0.095 0.015 0.245
H 1.257 2.330 1.054 0.312 0.375 -0.526
H 1.515 3.846 3.195 -0.596 -0.588 0.510
H -0.005 4.162 4.082 -0.098 -0.343 -0.165
H 0.897 2.626 4.428 -0.114 0.658 -0.677

## CP(C)c1cccnc1Oc1ccccc1

Energy above the relaxed shape: 1.642 eV

30
positions, forces
C 2.418 1.161 3.263 0.950 -1.834 1.260
P 2.141 0.207 1.705 -0.845 1.712 -0.547
C 2.289 1.705 0.568 0.951 -1.431 -1.085
C 0.250 0.135 1.728 3.849 -0.420 -1.124
C -0.442 0.265 2.857 -6.467 -0.559 -0.239
C -1.958 0.045 2.779 4.976 -0.183 -2.434
C -2.408 -0.385 1.497 -0.923 1.677 5.711
N -1.648 -0.516 0.491 1.297 -0.850 -3.666
C -0.380 -0.290 0.570 0.749 -0.481 -1.983
O 0.433 -0.518 -0.610 -0.904 0.114 2.813
C -0.233 -0.840 -1.772 0.048 2.856 0.413
C -0.833 0.215 -2.443 -2.335 -0.182 -2.493
C -1.437 -0.062 -3.739 0.961 0.555 2.150
C -1.334 -1.325 -4.294 1.376 0.615 2.286
C -0.609 -2.281 -3.618 1.055 -1.845 0.896
C -0.060 -2.044 -2.343 -0.604 -0.676 -1.493
H 1.860 2.042 3.451 -0.951 0.741 -0.179
H 3.471 1.468 3.372 -0.203 -0.354 -0.349
H 2.243 0.436 4.112 0.141 0.804 -0.676
H 3.325 2.038 0.576 0.209 -0.197 -0.054
H 1.735 2.544 0.856 -1.155 1.064 0.850
H 2.010 1.497 -0.483 0.224 -0.235 0.616
H -0.090 0.571 3.780 1.053 0.479 1.488
H -2.483 0.219 3.662 -1.249 0.007 0.906
H -3.440 -0.544 1.450 -1.447 -0.467 -0.740
H -1.060 1.198 -2.018 0.591 -0.502 0.107
H -1.942 0.731 -4.267 -0.070 0.093 0.019
H -1.685 -1.530 -5.219 -1.210 -0.533 -2.699
H -0.382 -3.297 -4.018 -0.529 1.010 -0.019
H 0.516 -2.741 -1.803 0.464 -0.978 0.269

## CO/C(CC1CC1)=N/CCO

Energy above the relaxed shape: 2.204 eV

26
positions, forces
C 1.419 -1.566 2.239 0.956 -3.739 3.110
O 1.953 -0.782 1.348 -4.207 6.584 -4.630
C 0.549 0.182 0.930 0.916 -0.575 0.244
C 0.891 1.148 -0.174 0.494 -0.410 0.151
C 0.487 0.599 -1.523 -0.024 -0.078 0.007
C 1.295 0.964 -2.733 0.033 -0.003 -0.001
C 1.364 -0.432 -2.173 0.040 0.029 -0.003
N -0.559 -0.018 1.514 2.433 -0.291 -0.510
C -1.728 0.757 1.145 -0.299 0.175 -0.067
C -2.833 -0.197 0.730 0.019 -0.141 -0.024
O -2.463 -0.956 -0.409 0.027 0.073 0.069
H 2.386 -2.035 2.383 -0.177 -1.739 1.656
H 0.687 -2.293 1.894 -0.198 -0.054 -0.208
H 1.060 -1.125 3.166 -0.064 0.283 0.052
H 0.413 2.110 0.006 -0.029 -0.003 0.101
H 1.970 1.304 -0.154 0.010 0.023 -0.022
H -0.577 0.474 -1.668 -0.007 0.005 0.004
H 2.152 1.604 -2.584 0.003 0.003 0.002
H 0.774 1.111 -3.666 -0.016 0.007 0.007
H 2.264 -0.717 -1.647 -0.021 0.001 0.018
H 0.890 -1.224 -2.731 -0.016 -0.007 -0.005
H -1.549 1.468 0.334 0.062 -0.061 0.043
H -2.062 1.316 2.021 0.062 -0.046 0.029
H -3.075 -0.854 1.569 -0.013 0.003 0.002
H -3.725 0.360 0.452 0.027 0.030 0.018
H -1.658 -1.426 -0.172 -0.010 -0.067 -0.046

## C=C[C@@](O)(C#N)C[C@@H]1CO1

Energy above the relaxed shape: 9.065 eV

19
positions, forces
C -1.656 0.995 2.381 9.802 -8.758 6.021
C -0.607 -0.074 1.971 -13.218 12.515 -5.497
C -0.291 -0.273 0.579 -7.659 0.819 -0.809
O -0.432 -1.534 0.395 -3.448 -5.089 2.970
C -1.456 0.473 -0.365 -3.650 0.696 -3.147
N -2.311 0.765 -1.195 4.208 -1.266 4.038
C 0.834 0.154 0.024 11.209 9.912 1.701
C 1.453 -0.211 -1.234 1.938 4.291 -1.165
C 0.543 -0.579 -2.536 17.393 -0.780 1.860
O 1.260 -1.439 -1.347 -1.800 -7.616 -5.195
H -2.142 1.444 1.739 -4.813 4.217 -6.280
H -1.700 1.254 3.457 -0.220 -0.359 -0.963
H -0.020 -0.455 2.493 8.739 -6.020 9.014
H 0.004 -1.884 -0.316 1.829 -1.078 -2.818
H 0.888 1.355 0.028 -0.374 -2.215 0.279
H 1.818 0.008 0.798 -2.581 -0.119 -1.480
H 2.698 0.029 -1.318 -3.515 0.394 -0.119
H -0.331 -0.429 -2.516 -11.986 1.456 0.564
H 1.301 -0.412 -3.376 -1.856 -0.999 1.029